Calculated positions (Å) and forces (eV/Å, ±0.009), a distorted molecule. Atoms in the order of the SMILES, hydrogens last

**C#CCC/N=C(/CB(O)O)OC**

Energy above the relaxed shape: 4.744 eV

Positions:
C1 1.272 0.139 4.908
C2 0.504 -0.114 3.988
C3 -0.022 -0.477 2.768
C4 0.422 0.196 1.327
N5 -0.321 -0.125 0.218
C6 0.274 0.196 -0.918
C7 -0.502 -0.154 -2.097
B8 -1.749 -1.261 -1.956
O9 -2.428 -1.533 -3.265
O10 -2.305 -1.626 -0.717
O11 1.199 1.147 -0.723
C12 1.730 1.623 -2.021
H13 1.796 0.382 5.683
H14 -1.157 -0.298 2.799
H15 -0.148 -1.493 2.632
H16 1.514 -0.043 1.353
H17 0.323 1.390 1.641
H18 0.129 -0.590 -2.790
H19 -0.780 0.776 -2.569
H20 -3.041 -1.993 -2.957
H21 -1.637 -1.336 -0.005
H22 1.906 0.820 -2.698
H23 2.415 2.197 -1.866
H24 0.856 2.192 -2.592

Forces:
C1 -3.888 -1.384 -4.928
C2 3.386 1.022 2.609
C3 -4.992 1.259 -4.203
C4 1.628 3.209 6.373
N5 0.992 -1.884 -1.844
C6 -3.290 0.518 4.995
C7 -0.997 -0.757 -0.289
B8 -1.293 1.729 -0.439
O9 10.177 6.474 0.226
O10 1.783 0.096 -1.927
O11 1.462 -0.020 -3.606
C12 -10.587 -4.684 -2.036
H13 2.657 1.243 4.079
H14 1.132 0.443 0.046
H15 0.808 -2.516 -0.173
H16 -0.708 0.412 -0.850
H17 0.456 -2.647 -1.121
H18 1.468 -0.948 -1.846
H19 -0.713 0.198 -0.318
H20 -9.102 -6.648 3.292
H21 -0.809 0.176 -1.210
H22 0.770 -0.733 -0.080
H23 7.921 6.208 1.869
H24 1.739 -0.766 1.383

Bond to hydrogen, length, relaxed length, force on H away from its neighbour:
C1–H13 0.967 1.061 5.023
C3–H14 1.149 1.091 -1.048
C3–H15 1.033 1.090 2.399
C4–H16 1.118 1.092 -0.799
C4–H17 1.239 1.092 -2.872
C7–H18 1.034 1.093 2.534
C7–H19 1.079 1.093 0.493
O9–H20 0.826 0.960 11.685
O10–H21 1.018 0.982 -1.326
C12–H22 1.065 1.088 0.731
C12–H23 0.907 1.084 10.230
C12–H24 1.189 1.088 -2.309